Heats of reaction, calculated (isolated molecules, 298.15 K, ±0.02 to 0.05 eV)

reaction: type; reaction enthalpy (eV); Gibbs energy of reaction (eV)
Cc1ccc2cccc(C(C)(C)C)c2c1 + ClCl = CC(C)(C)c1cccc2ccc(CCl)cc12 + Cl: chlorination of a saturated carbon; -1.189; -1.152
Cc1ccc2cccc(C(C)(C)C)c2c1 + ClCl = Cc1ccc2ccc(Cl)c(C(C)(C)C)c2c1 + Cl: chlorination of the aromatic ring; -0.827; -0.798
Cc1ccc2cccc(C(C)(C)C)c2c1 + O[N+](=O)[O-] = Cc1cc2c(C(C)(C)C)cccc2cc1[N+](=O)[O-] + O: nitration of the aromatic ring with nitric acid; -1.248; -1.158
Cc1ccc2cccc(C(C)(C)C)c2c1 + C = CC(C)C + Cc1ccc2cccc(C)c2c1: exchange of groups with methane; -0.103; -0.206
O=[N+]([O-])C1COC([N+](=O)[O-])C1 + 3 [H][H] = NC1CC([N+](=O)[O-])CO1 + 2 O: reduction of the nitro group with hydrogen; -4.745; -4.605
O=[N+]([O-])C1COC([N+](=O)[O-])C1 + ClCl = O=[N+]([O-])C1COC([N+](=O)[O-])C1Cl + Cl: chlorination of a saturated carbon; -1.029; -0.997
O=[N+]([O-])C1COC([N+](=O)[O-])C1 + ClCl = O=[N+]([O-])C1COC(Cl)([N+](=O)[O-])C1 + Cl: chlorination of a saturated carbon; -1.017; -0.977
O=[N+]([O-])C1COC([N+](=O)[O-])C1 + 3 [H][H] = NC1COC([N+](=O)[O-])C1 + 2 O: reduction of the nitro group with hydrogen; -4.602; -4.451
C=CC1CCCCC1(C(=O)Nc1nsc(Br)n1)C(F)(F)F + C = C=C + CC1CCCCC1(C(=O)Nc1nsc(Br)n1)C(F)(F)F: exchange of groups with methane; 0.244; 0.184
C=CC1CCCCC1(C(=O)Nc1nsc(Br)n1)C(F)(F)F + C=CC=C = O=C(Nc1nsc(Br)n1)C1(C(F)(F)F)CCCCC1C1CC=CCC1: Diels-Alder reaction with 1,3-butadiene; -1.470; -0.811
C=CC1CCCCC1(C(=O)Nc1nsc(Br)n1)C(F)(F)F + BrBr = O=C(Nc1nsc(Br)n1)C1(C(F)(F)F)CCCCC1C(Br)CBr: addition of bromine to the C=C bond; -0.830; -0.281
O=Cc1cccc(S(=O)(=O)NCF)c1 + C#N = N#CC(O)c1cccc(S(=O)(=O)NCF)c1: addition of hydrogen cyanide to the carbonyl group; -0.342; 0.134
O=Cc1cccc(S(=O)(=O)NCF)c1 + OO = O=C(O)c1cccc(S(=O)(=O)NCF)c1 + O: oxidation of the C(=O)-H group with hydrogen peroxide; -3.780; -3.718
O=Cc1cccc(S(=O)(=O)NCF)c1 + [H][H] = O=S(=O)(NCF)c1cccc(CO)c1: hydrogenation of the C=O bond; -0.649; -0.286
O=Cc1cccc(S(=O)(=O)NCF)c1 + O = O=S(=O)(NCF)c1cccc(C(O)O)c1: hydration of the carbonyl group; -0.182; 0.314
CC(CC(F)(F)F)S(C)(=O)=O + C = CCC(C)S(C)(=O)=O + FC(F)F: exchange of groups with methane; 0.341; 0.250
CC(CC(F)(F)F)S(C)(=O)=O + ClCl = CC(Cl)(CC(F)(F)F)S(C)(=O)=O + Cl: chlorination of a saturated carbon; -1.095; -1.046
CC(CC(F)(F)F)S(C)(=O)=O + ClCl = CC(CC(F)(F)F)S(=O)(=O)CCl + Cl: chlorination of a saturated carbon; -0.963; -0.926
CSCC(=O)NCS(C)(=O)=O + C = CC(=O)NCS(C)(=O)=O + CSC: exchange of groups with methane; 0.160; 0.037
CSCC(=O)NCS(C)(=O)=O + OO = CS(=O)CC(=O)NCS(C)(=O)=O + O: oxidation of the sulfur atom with hydrogen peroxide; -2.299; -2.214
CSCC(=O)NCS(C)(=O)=O + ClCl = CS(=O)(=O)CNC(=O)CSCCl + Cl: chlorination of a saturated carbon; -1.151; -1.096
CSCC(=O)NCS(C)(=O)=O + O = CS(=O)(=O)CN + CSCC(=O)O: hydrolysis of the C(=O)-N bond; 0.327; 0.237
NC(=O)c1nccc(CO)n1 + ClCl = NC(=O)c1nc(Cl)cc(CO)n1 + Cl: chlorination of the aromatic ring; -1.300; -1.276
NC(=O)c1nccc(CO)n1 + ClCl = NC(=O)c1ncc(Cl)c(CO)n1 + Cl: chlorination of the aromatic ring; -1.200; -1.169
NC(=O)c1nccc(CO)n1 + O[N+](=O)[O-] = NC(=O)c1nc(CO)cc([N+](=O)[O-])n1 + O: nitration of the aromatic ring with nitric acid; -1.114; -1.052
NC(=O)c1nccc(CO)n1 + C = Cc1nccc(CO)n1 + NC=O: exchange of groups with methane; 0.210; 0.077
FC(F)(F)N1CC1c1ccccc1 + ClCl = FC(F)(F)N1CC1c1cccc(Cl)c1 + Cl: chlorination of the aromatic ring; -1.267; -1.239
FC(F)(F)N1CC1c1ccccc1 + ClCl = FC(F)(F)N1CC1c1ccccc1Cl + Cl: chlorination of the aromatic ring; -1.271; -1.242
FC(F)(F)N1CC1c1ccccc1 + ClCl = FC(F)(F)N1C(Cl)C1c1ccccc1 + Cl: chlorination of a saturated carbon; -1.172; -1.144
FC(F)(F)N1CC1c1ccccc1 + O[N+](=O)[O-] = O=[N+]([O-])c1ccccc1C1CN1C(F)(F)F + O: nitration of the aromatic ring with nitric acid; -1.203; -1.125
COCC(Br)CCCO + ClCl = COCC(Br)CC(Cl)CO + Cl: chlorination of a saturated carbon; -1.302; -1.283
COCC(Br)CCCO + Cl = COCC(Cl)CCCO + Br: exchange of bromine for chlorine; 0.093; 0.049
COCC(Br)CCCO = C=CCC(Br)COC + O: loss of water; 0.379; -0.148
COCC(Br)CCCO = COC=CCCCO + Br: loss of hydrogen bromide; 0.570; 0.091
CC(=O)OCCCO[N+](=O)[O-] + O = CC(=O)OCCCO + O[N+](=O)[O-]: hydrolysis of the nitrate; 0.145; 0.120
CC(=O)OCCCO[N+](=O)[O-] + ClCl = CC(=O)OC(Cl)CCO[N+](=O)[O-] + Cl: chlorination of a saturated carbon; -1.295; -1.262
CC(=O)OCCCO[N+](=O)[O-] + C = CC + O=COCCCO[N+](=O)[O-]: exchange of groups with methane; 0.446; 0.426
CC(=O)OCCCO[N+](=O)[O-] + ClCl = CC(=O)OCC(Cl)CO[N+](=O)[O-] + Cl: chlorination of a saturated carbon; -1.226; -1.168
Nc1cnccc1O + O[N+](=O)[O-] = Nc1cncc([N+](=O)[O-])c1O + O: nitration of the aromatic ring with nitric acid; -1.411; -1.305
Nc1cnccc1O + O[N+](=O)[O-] = Nc1cnc([N+](=O)[O-])cc1O + O: nitration of the aromatic ring with nitric acid; -1.316; -1.234
Nc1cnccc1O + ClCl = Nc1cncc(Cl)c1O + Cl: chlorination of the aromatic ring; -1.299; -1.248
Nc1cnccc1O + ClCl = Nc1c(O)ccnc1Cl + Cl: chlorination of the aromatic ring; -1.388; -1.362
CC(=O)OCC(O)CS = CC(=O)OC=CCS + O: loss of water; 0.553; 0.013
CC(=O)OCC(O)CS + ClCl = CC(=O)OCC(O)(Cl)CS + Cl: chlorination of a saturated carbon; -1.465; -1.433
CC(=O)OCC(O)CS + ClCl = CC(=O)OC(Cl)C(O)CS + Cl: chlorination of a saturated carbon; -1.212; -1.202
CC(=O)OCC(O)CS = CC(=O)OCC(=O)CS + [H][H]: loss of hydrogen from the alcohol; 0.831; 0.409